## Dissociation curves, computed (isolated molecules, molecules kept rigid in the shapes that they have in contact, zero with the same shapes far apart, ±0.004 eV)

### BrCCBr and CC (ethane), Br···C

distance (Å)	interaction energy (eV)
3.60	-0.057
3.80	-0.096
4.00	-0.105
4.20	-0.100
4.40	-0.088
4.70	-0.068
5.00	-0.051
5.50	-0.030
6.00	-0.018
7.00	-0.007
8.00	-0.003
10.00	-0.001

### O=C(O)[C@@H]1CN1 and c1cc[nH]c1 (pyrrole), H···C

distance (Å)	interaction energy (eV)
1.81	-0.210
2.01	-0.352
2.21	-0.384
2.41	-0.365
2.61	-0.326
2.91	-0.260
3.21	-0.202
3.71	-0.131
4.21	-0.086
5.21	-0.041
6.21	-0.021
8.21	-0.008

### C#[N+][O-] and CF (fluoromethane), H···F

distance (Å)	interaction energy (eV)
1.62	-0.046
1.82	-0.145
2.02	-0.165
2.22	-0.155
2.42	-0.135
2.72	-0.104
3.02	-0.080
3.52	-0.053
4.02	-0.037
5.02	-0.020
6.02	-0.012
8.02	-0.006

### O=NCC[SiH3] and Cl (hydrogen chloride), N···Cl

distance (Å)	interaction energy (eV)
2.86	-0.100
3.06	-0.219
3.26	-0.245
3.46	-0.230
3.66	-0.200
3.96	-0.150
4.26	-0.109
4.76	-0.062
5.26	-0.037
6.26	-0.014
7.26	-0.006
9.26	-0.001

### O=COCS and CF (fluoromethane), O···C

distance (Å)	interaction energy (eV)
2.88	-0.076
3.08	-0.151
3.28	-0.167
3.48	-0.158
3.68	-0.140
3.98	-0.110
4.28	-0.085
4.78	-0.055
5.28	-0.037
6.28	-0.019
7.28	-0.011
9.28	-0.005

### C[C@@H](O)N(C)C and c1ccccc1 (benzene), C···C

distance (Å)	interaction energy (eV)
3.25	-0.078
3.45	-0.147
3.65	-0.163
3.85	-0.154
4.05	-0.136
4.35	-0.105
4.65	-0.079
5.15	-0.047
5.65	-0.029
6.65	-0.011
7.65	-0.005
9.65	-0.001